**Conformers of O=C(O)[C@H]1NC[C@@H](C(F)F)c2[nH]c(S)nc21, computed (gas phase, atoms numbered as in the SMILES, hydrogens last, from a machine-learned potential, ±0.1 kcal/mol)**

conformer: shape | relative energy (kcal/mol)
1: O1-C2-O3-H17 -173°; O1-C2-C4-N5 15°; C6-C7-C8-F9 -180°; N12-C13-S14-H25 -178°; hydrogen bond O3-H···N15 1.98 Å | 0.00
2: O1-C2-O3-H17 -3°; O1-C2-C4-N5 -32°; C6-C7-C8-F9 -64°; N12-C13-S14-H25 177° | 2.14
3: O1-C2-O3-H17 -164°; O1-C2-C4-N5 7°; C6-C7-C8-F9 179°; N12-C13-S14-H25 173°; hydrogen bond O3-H···N15 1.91 Å | 2.32
4: O1-C2-O3-H17 0°; O1-C2-C4-N5 -72°; C6-C7-C8-F9 -62°; N12-C13-S14-H25 176° | 3.04
5: O1-C2-O3-H17 1°; O1-C2-C4-N5 132°; C6-C7-C8-F9 -64°; N12-C13-S14-H25 179° | 3.96